# Conformers (computed, gas phase, atoms numbered as in the SMILES, hydrogens last, ±0.004 eV)

## C#C[C@H]1CNC[C@@]2(N)CCC[C@@H]12

conformer: shape | energy above the lowest (eV)
1: C6-C7-N8-H20 -51°; C2 on C3 equatorial; N8 on C7 axial; C9 on C7 equatorial; C11 on C12 axial | 0.000
2: C6-C7-N8-H20 -177°; C2 on C3 equatorial; N8 on C7 axial; C9 on C7 equatorial; C11 on C12 axial | 0.002
3: C6-C7-N8-H20 -179°; C2 on C3 equatorial; N8 on C7 axial; C9 on C7 equatorial; C11 on C12 axial | 0.077
4: C6-C7-N8-H20 60°; C2 on C3 equatorial; N8 on C7 axial; C9 on C7 equatorial; C11 on C12 axial | 0.083
5: C6-C7-N8-H20 -54°; C2 on C3 axial; N8 on C7 equatorial; C9 on C7 axial; C11 on C12 equatorial | 0.112

## O=C(CS)Cc1ccc([N+](=O)[O-])cc1

1: O1-C2-C3-S4 -103°; C2-C3-S4-H17 62°; O1-C2-C5-C6 -100°; C2-C5-C6-C7 -115°; C8-C9-N10-O11 180° | 0.000
2: O1-C2-C3-S4 -107°; C2-C3-S4-H17 61°; O1-C2-C5-C6 43°; C2-C5-C6-C7 -73°; C8-C9-N10-O11 180° | 0.011
3: O1-C2-C3-S4 -102°; C2-C3-S4-H17 60°; O1-C2-C5-C6 26°; C2-C5-C6-C7 -72°; C8-C9-N10-O11 -1° | 0.012
4: O1-C2-C3-S4 -20°; C2-C3-S4-H17 24°; O1-C2-C5-C6 -128°; C2-C5-C6-C7 -105°; C8-C9-N10-O11 -180° | 0.059
5: O1-C2-C3-S4 -116°; C2-C3-S4-H17 -87°; O1-C2-C5-C6 -116°; C2-C5-C6-C7 -115°; C8-C9-N10-O11 180° | 0.065

## O=C(/C=C\[SiH3])OCc1ccc([N+](=O)[O-])cc1

1: O1-C2-C3-C4 1°; O1-C2-O6-C7 1°; C2-O6-C7-C8 84°; O6-C7-C8-C9 -98°; C10-C11-N12-O13 180° | 0.000
2: O1-C2-C3-C4 4°; O1-C2-O6-C7 -2°; C2-O6-C7-C8 -81°; O6-C7-C8-C9 -78°; C10-C11-N12-O13 1° | 0.001
3: O1-C2-C3-C4 0°; O1-C2-O6-C7 0°; C2-O6-C7-C8 -180°; O6-C7-C8-C9 90°; C10-C11-N12-O13 180° | 0.038
4: O1-C2-C3-C4 174°; O1-C2-O6-C7 -3°; C2-O6-C7-C8 -82°; O6-C7-C8-C9 103°; C10-C11-N12-O13 2° | 0.060

## O=C(O)N1CC[C@H](C2CC2)C1

1: O1-C2-O3-H12 0°; O1-C2-N4-C5 -3°; C6-C7-C8-C9 86° | 0.000
2: O1-C2-O3-H12 0°; O1-C2-N4-C5 179°; C6-C7-C8-C9 156° | 0.001
3: O1-C2-O3-H12 0°; O1-C2-N4-C5 -179°; C6-C7-C8-C9 156° | 0.016
4: O1-C2-O3-H12 1°; O1-C2-N4-C5 178°; C6-C7-C8-C9 -90° | 0.035
5: O1-C2-O3-H12 0°; O1-C2-N4-C5 -2°; C6-C7-C8-C9 30° | 0.049

## CP(C)[C@@H]1CC[C@@H](C(=O)CC(F)F)CC1

1: C1-P2-C4-C5 -168°; C6-C7-C8-O9 27°; C7-C8-C10-C11 -151°; C8-C10-C11-F12 72°; P2 on C4 equatorial; C8 on C7 equatorial | 0.000
2: C1-P2-C4-C5 -169°; C6-C7-C8-O9 -130°; C7-C8-C10-C11 153°; C8-C10-C11-F12 173°; P2 on C4 equatorial; C8 on C7 equatorial | 0.038
3: C1-P2-C4-C5 79°; C6-C7-C8-O9 103°; C7-C8-C10-C11 137°; C8-C10-C11-F12 172°; P2 on C4 equatorial; C8 on C7 equatorial | 0.045
4: C1-P2-C4-C5 78°; C6-C7-C8-O9 -127°; C7-C8-C10-C11 140°; C8-C10-C11-F12 173°; P2 on C4 equatorial; C8 on C7 equatorial | 0.079
5: C1-P2-C4-C5 -169°; C6-C7-C8-O9 -127°; C7-C8-C10-C11 -112°; C8-C10-C11-F12 -59°; P2 on C4 equatorial; C8 on C7 equatorial | 0.187

## C=C[C@@H](C[C@@H](C=C)C(F)(F)F)C1CCC1

1: C1-C2-C3-C4 121°; C2-C3-C4-C5 -167°; C3-C4-C5-C6 68°; C4-C5-C6-C7 -125°; C4-C5-C8-F9 179° | 0.000
2: C1-C2-C3-C4 -7°; C2-C3-C4-C5 -166°; C3-C4-C5-C6 66°; C4-C5-C6-C7 -127°; C4-C5-C8-F9 59° | 0.024
3: C1-C2-C3-C4 -121°; C2-C3-C4-C5 64°; C3-C4-C5-C6 89°; C4-C5-C6-C7 -128°; C4-C5-C8-F9 -60° | 0.036
4: C1-C2-C3-C4 134°; C2-C3-C4-C5 -71°; C3-C4-C5-C6 77°; C4-C5-C6-C7 -129°; C4-C5-C8-F9 -61° | 0.046
5: C1-C2-C3-C4 123°; C2-C3-C4-C5 -57°; C3-C4-C5-C6 167°; C4-C5-C6-C7 -117°; C4-C5-C8-F9 -177° | 0.047